## Calculated geometry (isolated molecules, Å, at the energy minimum)

15
C5H6N2OS
H 0.70 2.58 -0.34
H -1.97 -1.00 -0.10
H -1.53 -0.44 2.23
C 0.69 1.61 0.14
C -0.95 -1.12 0.26
S -0.82 1.51 1.13
H 1.56 1.54 0.79
N 1.43 0.53 -1.96
H -0.80 -2.18 0.50
C 0.00 -0.71 -0.81
N 0.30 -1.42 -1.86
C -0.74 -0.26 1.50
H 0.22 -0.48 1.98
O 1.18 -0.66 -2.58
C 0.72 0.52 -0.88
SMILES: C1Cc2nonc2CS1

30
C13H14O2S
H 2.75 -4.20 0.33
C 0.81 -0.05 2.25
C -2.97 1.65 -0.85
H -2.81 0.84 -0.13
C 0.45 0.46 -0.14
H 0.17 0.78 2.51
C 1.89 -1.42 0.52
O -0.34 1.47 0.31
H -4.13 2.05 -2.62
H 2.61 -2.56 3.65
H 0.07 2.76 -1.23
C 1.38 -0.83 3.23
H 2.82 -2.44 -1.14
C 1.04 -0.34 0.89
S 3.53 -3.58 1.22
C 1.56 -0.86 -1.81
C -3.96 1.24 -1.91
C -0.77 2.43 -0.62
C 0.69 0.19 -1.46
H 1.20 -0.61 4.27
C 2.44 -2.22 1.56
C 2.19 -1.93 2.88
H 0.21 0.77 -2.24
H -4.91 0.98 -1.46
H 1.76 -1.05 -2.86
H -1.16 3.25 -0.01
H -3.59 0.38 -2.46
C 2.15 -1.65 -0.86
O -1.74 1.97 -1.50
H -3.32 2.53 -0.30
SMILES: CCOCOc1cccc2c(S)cccc12